## Isomers, calculated (gas phase, 298.15 K)

### C4H7F2NO (±0.8 kJ/mol)

isomer	enthalpy above the lowest of these (kJ/mol)
CO[N@]1C[C@@H]1C(F)F	6
CO[N@]1C[C@H]1C(F)F	0

### C10H14O3S (±1 kJ/mol)

isomer	enthalpy above the lowest of these (kJ/mol)
C[S@](=O)[C@@H](CO)COc1ccccc1	2
C[S@](=O)[C@H](CO)COc1ccccc1	0

### C6H9NO2 (±0.8 kJ/mol)

isomer	enthalpy above the lowest of these (kJ/mol)
C=CC[C@H]1O[C@H]1C(N)=O	3
C=CC[C@H]1O[C@@H]1C(N)=O	0

### C4H10N2O2 (±1.5 kJ/mol)

isomer	enthalpy above the lowest of these (kJ/mol)
CCCN(C)[N+](=O)[O-]	373
CN(C)CC[N+](=O)[O-]	361
CCCCN[N+](=O)[O-]	356
COC[C@H](CN)N=O	347
COCCN(C)N=O	325
NCCCC[N+](=O)[O-]	313
C[C@H](CN)C[N+](=O)[O-]	305
NC[C@H](CCO)N=O	299
CN(CCCO)N=O	275
NCN(C=O)CCO	60
NCC(CN)C(=O)O	8
NC[C@H](O)CC(N)=O	0

### C9H11NOS (±0.9 kJ/mol)

isomer	enthalpy above the lowest of these (kJ/mol)
Cc1ccc(C/C(S)=N\O)cc1	15
Cc1ccc(C/C(S)=N/O)cc1	0

### C8H12F3NO2 (±3 kJ/mol)

isomer	enthalpy above the lowest of these (kJ/mol)
C=C[C@H](CCO)N/C=C\OC(F)(F)F	180
O/N=C/C1(OC(F)(F)F)CCCCC1	158
N=C(COC(F)(F)F)OCC1CCC1	141
C=CCCN(C)C(=O)COC(F)(F)F	95
CC(C)(C)/C=N/C(=O)COC(F)(F)F	57
CC(=O)CCN(C)C(=O)CC(F)(F)F	0

### C8H13NO3 (±2 kJ/mol)

isomer	enthalpy above the lowest of these (kJ/mol)
COC(=O)/C=C/N(C)C[C@H]1CO1	168
CN(/C=C/[C@H]1CO1)CCC(=O)O	146
C=C[C@H](N/C=C/COC)C(=O)O	135
C=C[C@H](N/C=C\C(=O)OC)OC	114
C=C[C@H](N/C=C/CO)OC(C)=O	99
C=C[C@H](CO)N/C=C\CC(=O)O	78
COC(=O)CN(C)/C=C/C(C)=O	51
CC(=O)/C=C/N(C)CCC(=O)O	0

### C12H21NS (±1 kJ/mol)

isomer	enthalpy above the lowest of these (kJ/mol)
C(=N/C1CCC1)/C1CCCSCCC1	12
C(=N\C1CCC1)/C1CCCSCCC1	0